## Calculated geometry and vibrations (isolated molecules, Å, at the energy minimum)

### NC(=O)c1cccc(NCC(=O)O)c1, C9H10N2O3

Harmonic vibrations (cm^-1): 40, 52, 61, 74, 136, 157, 181, 234, 254, 344, 371, 377, 419, 441, 494, 529, 534, 557, 585, 594, 623, 654, 663, 699, 745, 759, 810, 891, 902, 909, 964, 985, 1012, 1033, 1096, 1114, 1133, 1166, 1188, 1200, 1250, 1289, 1318, 1330, 1363, 1378, 1426, 1485, 1500, 1514, 1555, 1624, 1638, 1660, 1755, 1823, 2988, 3065, 3175, 3192, 3206, 3212, 3598, 3601, 3734, 3774
Zero-point energy: 493 kJ/mol
Entropy at 298.15 K (vibrations below 60 cm^-1 counted as 60): 479.2 J/(mol K)
Rotational constants (GHz): 1.332, 0.325, 0.264

24
C9H10N2O3
C -0.273 -1.566 0.981
N 0.487 -3.537 2.184
C 0.937 2.185 -0.620
H 1.058 2.506 0.416
C 1.145 3.377 -1.514
O 0.423 3.692 -2.423
C -1.822 -0.281 -0.930
C -1.412 -2.192 0.486
H 2.343 4.774 -1.815
C -0.678 0.359 -0.429
H -2.428 0.223 -1.672
C 0.614 -2.188 2.015
H 0.087 -4.096 1.455
H -1.729 -3.155 0.861
O 1.389 -1.527 2.682
H 1.171 -3.968 2.780
H 0.969 0.156 0.968
C -2.182 -1.536 -0.473
O 2.262 4.044 -1.188
N -0.363 1.632 -0.865
C 0.090 -0.297 0.533
H -0.763 1.922 -1.743
H 1.751 1.478 -0.828
H -3.075 -2.005 -0.859

### CC(C)C[C@](C)(Oc1cnon1)C(=O)O, C9H14N2O4

Harmonic vibrations (cm^-1): 35, 44, 56, 79, 108, 140, 152, 225, 231, 247, 264, 269, 288, 307, 331, 364, 377, 418, 426, 442, 577, 597, 609, 643, 708, 738, 770, 794, 834, 864, 880, 894, 918, 923, 936, 970, 981, 1002, 1013, 1057, 1077, 1112, 1163, 1193, 1207, 1215, 1224, 1247, 1309, 1334, 1376, 1386, 1407, 1410, 1414, 1427, 1460, 1485, 1494, 1497, 1501, 1504, 1511, 1514, 1521, 1631, 1821, 3027, 3029, 3033, 3058, 3062, 3098, 3103, 3110, 3114, 3127, 3146, 3150, 3283, 3768
Zero-point energy: 616 kJ/mol
Entropy at 298.15 K (vibrations below 60 cm^-1 counted as 60): 513.0 J/(mol K)
Rotational constants (GHz): 0.733, 0.531, 0.392

29
C9H14N2O4
H 3.079 1.068 -0.715
C -0.891 -3.152 -0.759
C 2.750 1.535 0.215
O -1.959 1.960 -1.491
H 2.092 -1.173 0.159
H 2.733 -0.682 1.725
C -0.876 -1.730 -0.781
H -0.783 0.593 2.283
H -1.032 -3.823 0.069
H 3.576 1.483 0.925
H 2.544 2.585 0.007
C -1.441 0.985 1.511
C 0.386 0.977 -0.255
H -2.458 0.661 1.720
O -3.119 0.137 -0.894
H 0.674 0.505 -1.195
N -0.679 -1.318 -2.000
H 1.040 -1.149 1.574
O -1.055 -0.969 0.294
H 1.230 1.323 1.691
H 0.251 2.035 -0.479
O -0.569 -2.470 -2.750
N -0.702 -3.583 -1.969
C 1.517 0.822 0.762
C -0.996 0.468 0.150
H -1.398 2.073 1.522
C -2.043 0.941 -0.864
C 1.858 -0.631 1.078
H -3.728 0.529 -1.533

### C=CC[C@H](C#N)COc1ccccc1, C12H13NO

Harmonic vibrations (cm^-1): 34, 38, 49, 81, 97, 128, 156, 214, 240, 250, 274, 398, 410, 419, 448, 514, 544, 569, 596, 623, 673, 702, 765, 812, 831, 854, 899, 918, 948, 965, 979, 999, 1007, 1015, 1027, 1045, 1090, 1106, 1114, 1130, 1158, 1172, 1196, 1236, 1263, 1280, 1321, 1326, 1331, 1343, 1360, 1365, 1427, 1461, 1493, 1494, 1520, 1537, 1639, 1654, 1697, 2292, 3015, 3036, 3062, 3076, 3114, 3144, 3156, 3187, 3194, 3206, 3214, 3220, 3240
Zero-point energy: 583 kJ/mol
Entropy at 298.15 K (vibrations below 60 cm^-1 counted as 60): 488.3 J/(mol K)
Rotational constants (GHz): 1.423, 0.306, 0.258

27
C12H13NO
C -0.547 0.830 0.554
C 2.053 0.451 -3.431
C -1.014 -1.378 1.714
C -1.016 -2.129 3.008
H 0.365 0.148 2.361
H -0.238 -3.670 4.215
C 0.722 0.689 -1.443
H -0.309 -1.830 1.018
N -2.343 1.338 3.422
H -0.754 2.263 -1.490
C -0.209 -3.156 3.265
H -2.006 -1.411 1.255
C 1.735 0.039 -2.149
H -1.715 -1.794 3.767
H 1.620 1.832 -5.024
H 2.255 -0.779 -1.673
H -0.324 1.888 0.713
C 1.369 1.512 -4.024
H -0.171 2.977 -3.761
C 0.032 1.749 -2.021
C -0.617 0.096 1.887
O 0.482 0.211 -0.187
H 2.839 -0.057 -3.972
C -1.570 0.793 2.757
C 0.365 2.152 -3.315
H -1.504 0.748 0.031
H 0.498 -3.512 2.527

### O=S(=O)(Nc1ncn[nH]1)c1nnco1, C4H4N6O3S

Harmonic vibrations (cm^-1): 28, 36, 57, 136, 158, 163, 274, 298, 341, 360, 388, 406, 520, 575, 583, 651, 652, 693, 712, 734, 782, 870, 906, 945, 961, 975, 978, 993, 1062, 1113, 1117, 1200, 1210, 1238, 1300, 1312, 1321, 1352, 1448, 1483, 1539, 1557, 1564, 1614, 3282, 3303, 3580, 3659
Zero-point energy: 302 kJ/mol
Entropy at 298.15 K (vibrations below 60 cm^-1 counted as 60): 447.7 J/(mol K)
Rotational constants (GHz): 1.077, 0.501, 0.411

18
C4H4N6O3S
H -3.261 1.662 2.645
S -0.308 -1.527 0.782
O -1.095 -2.702 0.820
N -1.804 0.623 -0.007
H -0.365 -1.650 -1.459
N 0.267 -1.370 -0.721
H 2.263 -0.006 0.675
O -1.926 0.137 2.149
H 2.639 1.574 -3.031
O 0.763 -1.285 1.685
C 2.285 0.984 -2.206
N 2.822 1.074 -1.008
C -1.409 -0.153 0.939
C -2.707 1.203 1.848
N 2.090 0.177 -0.297
N 1.250 0.100 -2.319
C 1.171 -0.374 -1.100
N -2.676 1.534 0.605

### NCC1=CCCS1(=O)=O, C5H9NO2S

Harmonic vibrations (cm^-1): 65, 92, 144, 201, 236, 292, 310, 357, 393, 468, 545, 617, 655, 673, 752, 827, 878, 885, 921, 940, 1003, 1048, 1109, 1126, 1144, 1164, 1194, 1238, 1281, 1322, 1342, 1363, 1371, 1401, 1463, 1492, 1494, 1677, 1698, 3055, 3057, 3095, 3103, 3105, 3167, 3181, 3501, 3583
Zero-point energy: 383 kJ/mol
Entropy at 298.15 K (vibrations below 60 cm^-1 counted as 60): 391.6 J/(mol K)
Rotational constants (GHz): 2.015, 1.382, 1.045

18
C5H9NO2S
C -1.464 1.098 0.975
H -2.504 0.770 1.014
H -1.335 1.855 1.746
N 2.441 -1.362 -0.172
H 2.767 -0.760 0.572
O -1.300 -0.415 -2.031
C 1.050 -1.731 0.066
C 0.100 -0.572 0.167
H 0.726 -2.385 -0.743
H -0.483 -0.526 2.201
H -0.384 2.466 -0.337
H -1.975 1.988 -0.987
O 0.859 0.789 -1.962
C -0.556 -0.082 1.217
C -1.118 1.666 -0.403
H 2.508 -0.821 -1.026
S -0.323 0.330 -1.287
H 0.989 -2.307 0.989